Calculated proton affinities (gas phase, 298.15 K, from a machine-learned potential, ±0.5 kcal/mol)

**C1CCc2snnc2C1**

ion formed,atom,proton affinity (kcal/mol)
C1CCc2sn[nH+]c2C1,N,216.9
C1CCc2s[nH+]nc2C1,N,211.7

**C1CNC2CCC2NC1**

ion formed,atom,proton affinity (kcal/mol)
C1CNC2CCC2[NH2+]C1,N,233.5

**C1CNC2CCNC2C1**

ion formed,atom,proton affinity (kcal/mol)
C1CNC2CC[NH2+]C2C1,N,235.4
C1C[NH2+]C2CCNC2C1,N,234.3

**C1CNC2CCOC2C1**

ion formed,atom,proton affinity (kcal/mol)
C1C[NH2+]C2CCOC2C1,N,229.5
C1CNC2CC[OH+]C2C1,O,208.9

**C1CNC2CCSC2C1**

ion formed,atom,proton affinity (kcal/mol)
C1C[NH2+]C2CCSC2C1,N,230.0
C1CNC2CC[SH+]C2C1,S,212.2

**C1CNC2CNC2C1**

ion formed,atom,proton affinity (kcal/mol)
C1CNC2C[NH2+]C2C1,N,233.0
C1C[NH2+]C2CNC2C1,N,231.1

**C1CNC2COC2C1**

ion formed,atom,proton affinity (kcal/mol)
C1C[NH2+]C2COC2C1,N,224.5
C1CNC2C[OH+]C2C1,O,205.2

**C1CNC2COCC2C1**

ion formed,atom,proton affinity (kcal/mol)
C1C[NH2+]C2COCC2C1,N,228.9
C1CNC2C[OH+]CC2C1,O,202.3